## Vibrations, computed (isolated molecules, harmonic)

### Nc1ccc(/N=C\C=C\C(=O)O)cc1, C10H10N2O2

Vibrational wavenumbers, cm⁻¹: 35, 37, 54, 108, 127, 169, 207, 265, 267, 324, 334, 385, 417, 450, 472, 531, 545, 585, 622, 627, 646, 681, 731, 744, 767, 825, 849, 853, 887, 919, 948, 966, 968, 1019, 1030, 1091, 1130, 1142, 1187, 1204, 1222, 1264, 1304, 1315, 1320, 1351, 1391, 1419, 1468, 1546, 1627, 1638, 1653, 1669, 1676, 1797, 3116, 3173, 3175, 3192, 3195, 3202, 3209, 3567, 3670, 3783
Zero-point energy: 491 kJ/mol
Entropy at 298.15 K (vibrations below 60 cm^-1 counted as 60): 473.4 J/(mol K)
Rotational constants (GHz): 1.324, 0.312, 0.268

### Nc1ccc(/N=C/C=C/CCO)cc1, C11H14N2O

Vibrational wavenumbers, cm⁻¹: 30, 38, 54, 75, 124, 152, 193, 237, 248, 270, 298, 327, 369, 384, 407, 422, 448, 497, 518, 549, 588, 640, 653, 733, 797, 822, 826, 845, 867, 883, 926, 947, 968, 983, 1006, 1017, 1029, 1092, 1092, 1120, 1142, 1182, 1187, 1211, 1221, 1246, 1297, 1304, 1316, 1323, 1351, 1356, 1381, 1393, 1429, 1470, 1480, 1520, 1549, 1628, 1649, 1658, 1672, 1699, 3005, 3027, 3039, 3096, 3110, 3128, 3170, 3174, 3174, 3190, 3203, 3565, 3667, 3808
Zero-point energy: 613 kJ/mol
Entropy at 298.15 K (vibrations below 60 cm^-1 counted as 60): 493.0 J/(mol K)
Rotational constants (GHz): 2.509, 0.198, 0.191